Conformers (computed, isolated molecules, atoms numbered as in the SMILES, hydrogens last, machine-learned potential, ±0.4 kJ/mol)

CO[C@@]1(N)COC[C@@H](NC2(S(N)(=O)=O)CC2)[C@@]1(Cl)C(F)(F)F:

| conformer | shape | ΔE (kJ/mol) |
| --- | --- | --- |
| 1 | C1-O2-C3-N4 -65°; O2-C3-N4-H26 178°; C7-C8-N9-C10 -100°; C8-N9-C10-S11 74°; N9-C10-S11-N12 56°; O2 on C3 axial; N4 on C3 equatorial; N9 on C8 axial; Cl18 on C17 axial; C19 on C17 equatorial | 0.00 |
| 2 | C1-O2-C3-N4 -66°; O2-C3-N4-H26 -61°; C7-C8-N9-C10 -100°; C8-N9-C10-S11 69°; N9-C10-S11-N12 -73°; O2 on C3 axial; N4 on C3 equatorial; N9 on C8 axial; Cl18 on C17 axial; C19 on C17 equatorial | 4.74 |
| 3 | C1-O2-C3-N4 -67°; O2-C3-N4-H26 -53°; C7-C8-N9-C10 -95°; C8-N9-C10-S11 76°; N9-C10-S11-N12 52°; O2 on C3 axial; N4 on C3 equatorial; N9 on C8 axial; Cl18 on C17 axial; C19 on C17 equatorial; hydrogen bond N9-H···O2 2.14 Å | 9.87 |
| 4 | C1-O2-C3-N4 -68°; O2-C3-N4-H26 -180°; C7-C8-N9-C10 -106°; C8-N9-C10-S11 122°; N9-C10-S11-N12 -56°; O2 on C3 axial; N4 on C3 equatorial; N9 on C8 axial; Cl18 on C17 axial; C19 on C17 equatorial; hydrogen bond N9-H···O2 2.08 Å | 18.97 |
| 5 | C1-O2-C3-N4 9°; O2-C3-N4-H26 -67°; C7-C8-N9-C10 -65°; C8-N9-C10-S11 -78°; N9-C10-S11-N12 -60°; O2 on C3 axial; N4 on C3 equatorial; N9 on C8 axial; Cl18 on C17 axial; C19 on C17 equatorial; hydrogen bond N9-H···O2 2.03 Å | 24.41 |

CO[C@@]1(N)COC[C@@H](NC2(S(N)(=O)=O)CC2)[C@]1(Cl)C(F)(F)F:

| conformer | shape | ΔE (kJ/mol) |
| --- | --- | --- |
| 1 | C1-O2-C3-N4 -60°; O2-C3-N4-H26 161°; C7-C8-N9-C10 -103°; C8-N9-C10-S11 73°; N9-C10-S11-N12 56°; O2 on C3 equatorial; N4 on C3 axial; N9 on C8 equatorial; Cl18 on C17 axial; C19 on C17 equatorial | 0.00 |
| 2 | C1-O2-C3-N4 -40°; O2-C3-N4-H26 158°; C7-C8-N9-C10 -102°; C8-N9-C10-S11 68°; N9-C10-S11-N12 -74°; O2 on C3 equatorial; N4 on C3 axial; N9 on C8 equatorial; Cl18 on C17 axial; C19 on C17 equatorial | 3.32 |
| 3 | C1-O2-C3-N4 -59°; O2-C3-N4-H26 161°; C7-C8-N9-C10 -100°; C8-N9-C10-S11 67°; N9-C10-S11-N12 172°; O2 on C3 equatorial; N4 on C3 axial; N9 on C8 equatorial; Cl18 on C17 axial; C19 on C17 equatorial | 4.74 |
| 4 | C1-O2-C3-N4 -63°; O2-C3-N4-H26 86°; C7-C8-N9-C10 -74°; C8-N9-C10-S11 -62°; N9-C10-S11-N12 -54°; O2 on C3 equatorial; N4 on C3 axial; N9 on C8 equatorial; Cl18 on C17 axial; C19 on C17 equatorial | 11.66 |
| 5 | C1-O2-C3-N4 -65°; O2-C3-N4-H26 172°; C7-C8-N9-C10 -103°; C8-N9-C10-S11 73°; N9-C10-S11-N12 174°; O2 on C3 axial; N4 on C3 equatorial; N9 on C8 axial; Cl18 on C17 equatorial; C19 on C17 axial | 16.87 |

CO[C@@]1(N)COC[C@H](NC2(S(N)(=O)=O)CC2)[C@@]1(Cl)C(F)(F)F:

| conformer | shape | ΔE (kJ/mol) |
| --- | --- | --- |
| 1 | C1-O2-C3-N4 -67°; O2-C3-N4-H26 177°; C7-C8-N9-C10 101°; C8-N9-C10-S11 -68°; N9-C10-S11-N12 74°; O2 on C3 axial; N4 on C3 equatorial; N9 on C8 equatorial; Cl18 on C17 axial; C19 on C17 equatorial | 0.00 |
| 2 | C1-O2-C3-N4 -72°; O2-C3-N4-H26 -44°; C7-C8-N9-C10 75°; C8-N9-C10-S11 59°; N9-C10-S11-N12 54°; O2 on C3 axial; N4 on C3 equatorial; N9 on C8 equatorial; Cl18 on C17 axial; C19 on C17 equatorial | 12.81 |
| 3 | C1-O2-C3-N4 -66°; O2-C3-N4-H26 -61°; C7-C8-N9-C10 59°; C8-N9-C10-S11 60°; N9-C10-S11-N12 -79°; O2 on C3 axial; N4 on C3 equatorial; N9 on C8 equatorial; Cl18 on C17 axial; C19 on C17 equatorial | 13.23 |
| 4 | C1-O2-C3-N4 39°; O2-C3-N4-H26 160°; C7-C8-N9-C10 56°; C8-N9-C10-S11 64°; N9-C10-S11-N12 -76°; O2 on C3 equatorial; N4 on C3 axial; N9 on C8 axial; Cl18 on C17 equatorial; C19 on C17 axial | 13.50 |
| 5 | C1-O2-C3-N4 -70°; O2-C3-N4-H26 78°; C7-C8-N9-C10 74°; C8-N9-C10-S11 -115°; N9-C10-S11-N12 -58°; O2 on C3 axial; N4 on C3 equatorial; N9 on C8 equatorial; Cl18 on C17 axial; C19 on C17 equatorial | 17.16 |

CO[C@@]1(N)Cc2n[nH]nc2[C@@H](Sc2c[nH]c3c2CCOC3)O1:

| conformer | shape | ΔE (kJ/mol) |
| --- | --- | --- |
| 1 | C1-O2-C3-N4 59°; O2-C3-N4-H26 60°; C10-C11-S12-C13 50°; C11-S12-C13-C14 -102° | 0.00 |
| 2 | C1-O2-C3-N4 62°; O2-C3-N4-H26 171°; C10-C11-S12-C13 48°; C11-S12-C13-C14 74° | 9.30 |
| 3 | C1-O2-C3-N4 42°; O2-C3-N4-H26 170°; C10-C11-S12-C13 -113°; C11-S12-C13-C14 101° | 10.38 |
| 4 | C1-O2-C3-N4 62°; O2-C3-N4-H26 57°; C10-C11-S12-C13 -145°; C11-S12-C13-C14 108° | 11.79 |
| 5 | C1-O2-C3-N4 -70°; O2-C3-N4-H26 -179°; C10-C11-S12-C13 -100°; C11-S12-C13-C14 94° | 12.24 |

CO[C@@]1(N)Cc2n[nH]nc2[C@H](Sc2c[nH]c3c2CCOC3)O1:

| conformer | shape | ΔE (kJ/mol) |
| --- | --- | --- |
| 1 | C1-O2-C3-N4 -69°; O2-C3-N4-H26 179°; C10-C11-S12-C13 -53°; C11-S12-C13-C14 95° | 0.00 |
| 2 | C1-O2-C3-N4 -69°; O2-C3-N4-H26 -180°; C10-C11-S12-C13 -53°; C11-S12-C13-C14 93° | 1.18 |
| 3 | C1-O2-C3-N4 -70°; O2-C3-N4-H26 -61°; C10-C11-S12-C13 -52°; C11-S12-C13-C14 94° | 1.26 |
| 4 | C1-O2-C3-N4 52°; O2-C3-N4-H26 -157°; C10-C11-S12-C13 -48°; C11-S12-C13-C14 -76° | 7.05 |
| 5 | C1-O2-C3-N4 53°; O2-C3-N4-H26 82°; C10-C11-S12-C13 164°; C11-S12-C13-C14 90° | 11.19 |

CO[C@@]1(N)N[C@@H]2CCOC[C@@H]([N+](=O)[O-])C[C@@H]2[C@]2(NN)CC[C@H]21:

| conformer | shape | ΔE (kJ/mol) |
| --- | --- | --- |
| 1 | C1-O2-C3-N4 -56°; O2-C3-N4-H26 -59°; C10-C11-N12-O13 132°; C16-C17-N18-N19 -64°; C17-N18-N19-H41 28°; O2 on C3 axial; N4 on C3 equatorial; C7 on C6 equatorial; C15 on C16 axial; N18 on C17 axial; C20 on C17 equatorial; C21 on C22 equatorial; hydrogen bond N18-H···O2 2.20 Å | 0.00 |
| 2 | C1-O2-C3-N4 62°; O2-C3-N4-H26 61°; C10-C11-N12-O13 66°; C16-C17-N18-N19 -64°; C17-N18-N19-H41 -148°; O2 on C3 axial; N4 on C3 equatorial; C7 on C6 equatorial; C15 on C16 axial; N18 on C17 axial; C20 on C17 equatorial; C21 on C22 equatorial; hydrogen bond N18-H···O2 2.20 Å | 16.07 |
| 3 | C1-O2-C3-N4 -62°; O2-C3-N4-H26 179°; C10-C11-N12-O13 -139°; C16-C17-N18-N19 -63°; C17-N18-N19-H41 -85°; O2 on C3 axial; N4 on C3 equatorial; C7 on C6 equatorial; C15 on C16 axial; N18 on C17 axial; C20 on C17 equatorial; C21 on C22 equatorial; hydrogen bond N18-H···O2 2.19 Å | 18.89 |
| 4 | C1-O2-C3-N4 62°; O2-C3-N4-H26 58°; C10-C11-N12-O13 41°; C16-C17-N18-N19 -63°; C17-N18-N19-H41 96°; O2 on C3 axial; N4 on C3 equatorial; C7 on C6 equatorial; C15 on C16 axial; N18 on C17 axial; C20 on C17 equatorial; C21 on C22 equatorial; hydrogen bond N18-H···O2 2.20 Å | 20.21 |
| 5 | C1-O2-C3-N4 53°; O2-C3-N4-H26 170°; C10-C11-N12-O13 66°; C16-C17-N18-N19 -65°; C17-N18-N19-H41 32°; O2 on C3 axial; N4 on C3 equatorial; C7 on C6 equatorial; C15 on C16 axial; N18 on C17 axial; C20 on C17 equatorial; C21 on C22 equatorial; hydrogen bond N18-H···O2 2.19 Å | 21.65 |